**Calculated electron affinities of radicals (isolated molecules, 298.15 K, from a machine-learned potential, ±2 kJ/mol)**

radical,anion,electron affinity (kJ/mol)
CN(C)c1c(C[NH])cccc1C1CC1,CN(C)c1c(C[NH-])cccc1C1CC1,102
[CH2]C(=O)Nc1cccc(CC)c1C,[CH2-]C(=O)Nc1cccc(CC)c1C,183
CN(C)c1c(C[O])cccc1-c1ccccc1,CN(C)c1c(C[O-])cccc1-c1ccccc1,211
[CH2]C(=O)Oc1c(CC)cccc1OC,[CH2-]C(=O)Oc1c(CC)cccc1OC,213
CCc1cccc([N]C(C)=O)c1C,CCc1cccc([N-]C(C)=O)c1C,249
CCc1cccc([O])c1C(N)=O,CCc1cccc([O-])c1C(N)=O,283
CCc1cccc(O)c1C([NH])=O,CCc1cccc(O)c1C([NH-])=O,358